Geometry, calculated (isolated molecules, Å, at the energy minimum)

**Cc1ccc([C@@](O)(Cl)c2nnon2)c(C(=O)Nc2cnccn2)c1, C14H11ClN6O3**

35
C14H11ClN6O3
C 3.297 0.152 -2.031
C -3.492 1.426 -1.273
O 5.159 -0.093 -2.957
N -1.686 0.771 0.297
C -2.856 1.468 -0.024
H 0.460 -3.726 3.126
O 1.213 -0.491 -2.779
C -5.079 2.846 -0.471
H 1.658 -2.743 3.962
N -4.607 2.119 -1.485
C 2.558 -1.289 0.290
C 2.316 -1.951 1.490
C -4.438 2.881 0.759
N 5.335 0.713 -1.832
Cl 1.328 1.846 -1.515
C 0.770 -2.702 3.335
C 0.259 -0.627 0.181
H -1.349 0.963 1.228
N 3.851 -0.433 -3.048
H -5.986 3.408 -0.645
H 3.132 -2.459 1.986
N 4.219 0.856 -1.281
H 3.562 -1.297 -0.106
H -4.823 3.473 1.577
C 1.049 -1.963 2.058
C 1.834 0.080 -1.708
C -0.920 -0.011 -0.505
C 1.546 -0.618 -0.385
H -0.027 -2.223 3.900
N -3.323 2.190 0.989
H -0.971 -1.300 1.796
C 0.032 -1.288 1.385
O -1.193 -0.242 -1.677
H 0.265 -0.576 -2.553
H -3.094 0.838 -2.082

Rotational constants (GHz): 0.366, 0.139, 0.111

**Cc1ccc([C@@](O)(NC(=O)C2CC2)c2ccccn2)cn1, C16H17N3O2**

38
C16H17N3O2
C -2.566 -0.187 3.192
C -1.835 -2.615 -4.580
H 1.595 3.296 -0.487
H -1.201 -3.336 -5.091
H -2.786 -3.092 -4.346
C 1.970 2.947 0.464
C 2.028 3.935 1.604
H 3.913 2.804 1.487
C -0.780 -1.449 2.229
C -1.191 -2.111 -3.325
C 0.486 -0.506 0.245
C 1.672 1.542 0.826
C -1.785 -1.336 3.177
H -0.141 -2.317 2.178
H 1.967 -0.798 1.382
C 0.535 -2.183 -1.652
H 1.441 -2.596 -1.238
N -1.342 0.702 1.329
C -0.096 -1.124 -1.013
H 0.566 1.299 -0.869
H 3.798 4.189 0.290
N 0.991 0.820 -0.095
H -3.358 -0.054 3.914
C -0.592 -0.400 1.332
H 1.815 3.530 2.581
H -2.896 1.704 2.225
C 3.291 3.499 0.946
C -1.264 -0.622 -1.584
N -1.803 -1.090 -2.711
H -1.953 -2.127 3.893
C -2.307 0.797 2.248
C -0.024 -2.682 -2.820
O 1.540 -1.317 0.681
H -1.793 0.196 -1.108
H 1.659 4.929 1.405
H 0.442 -3.505 -3.343
H -2.044 -1.784 -5.250
O 2.051 1.041 1.884

Rotational constants (GHz): 0.421, 0.224, 0.176

**Cc1ccc(C)c(C(F)(F)F)c1N, C9H10F3N**

23
C9H10F3N
F 0.689 2.012 -2.276
C -0.554 0.625 0.542
C 0.928 -0.674 -0.913
H 2.983 -0.615 -1.563
H -1.047 -2.702 0.948
C -0.624 -1.784 0.563
H -3.068 0.009 1.690
H 0.712 -2.793 -0.780
N -1.131 1.804 0.992
C 0.475 0.567 -0.418
F 0.827 2.939 -0.346
C -2.199 -0.538 2.061
H -0.597 2.645 0.904
C 0.370 -1.838 -0.407
H -1.876 -0.056 2.987
H -1.614 1.727 1.868
H 1.841 -0.113 -2.798
H -2.517 -1.547 2.312
C -1.100 -0.579 1.040
C 1.993 -0.804 -1.972
F 2.434 1.726 -1.052
H 1.978 -1.816 -2.370
C 1.097 1.802 -1.013

Rotational constants (GHz): 1.218, 0.698, 0.484

**Cc1ccc(C)c(/C=N/c2cccc3cccnc23)c1S, C18H16N2S**

37
C18H16N2S
C 2.108 -2.134 0.301
C -2.046 0.273 -0.359
H -5.296 -0.587 -2.341
C -1.769 -1.298 -4.222
H -0.470 2.121 1.333
H 0.009 -1.120 0.033
C 3.140 2.706 3.378
C -1.943 -0.278 -1.678
N -0.925 0.662 0.389
H -1.634 -1.695 -5.218
H 0.352 -1.084 -3.851
H 4.141 2.653 3.798
C 1.327 0.142 1.186
C -3.139 -0.576 -2.384
H 4.738 0.581 2.972
H 3.020 -2.726 0.317
H -3.350 0.959 1.159
C 3.784 0.461 2.474
C 0.074 -0.137 0.488
H 1.308 -2.748 0.717
N -0.710 -0.469 -2.224
C -3.014 -1.105 -3.690
S 0.495 2.666 2.113
H 3.070 3.602 2.759
C -4.469 0.195 -0.528
H -3.908 -1.343 -4.251
C 2.842 1.471 2.580
C -0.643 -0.954 -3.443
C 1.604 1.317 1.925
H 2.427 2.828 4.195
C -4.399 -0.343 -1.787
C -3.294 0.516 0.175
H 4.290 -1.458 1.663
C 3.532 -0.690 1.737
H 1.859 -1.926 -0.739
H -5.429 0.384 -0.069
C 2.318 -0.867 1.094

Rotational constants (GHz): 0.572, 0.164, 0.137

**Cc1ccc(C)c(/C=N\c2cccc3cccnc23)c1S, C18H16N2S**

37
C18H16N2S
H 3.301 -2.607 -1.521
H -4.650 0.338 -1.807
C 1.756 -1.570 -2.578
H 0.578 -0.209 2.735
C 3.573 0.009 1.589
H 2.708 1.858 2.310
C 1.768 1.230 0.518
C 3.563 -0.945 0.605
C 0.925 -0.429 -2.559
H -4.548 -1.393 -1.487
C -2.125 -0.859 1.626
C -0.339 2.245 0.425
H 1.696 -2.265 -3.402
S -2.048 1.858 -2.004
H -3.708 -1.893 0.625
C -1.208 0.191 1.604
C 2.672 -0.819 -0.485
H -0.705 1.901 -2.066
N 0.927 0.464 -1.596
H -0.005 1.440 2.894
H 0.232 -0.250 -3.373
C 1.773 0.277 -0.547
H 4.238 -1.791 0.639
C 2.633 -1.756 -1.544
N 0.930 2.355 0.500
H -2.159 -1.507 2.492
C -3.961 -0.497 -1.678
C -3.004 -0.250 -0.548
C -3.004 -1.073 0.576
H -0.853 0.123 3.708
C -0.322 0.403 2.800
H -3.428 -0.618 -2.620
H -0.887 3.180 0.321
C -1.190 1.028 0.480
C -2.082 0.801 -0.583
H 4.264 -0.071 2.417
C 2.689 1.103 1.535

Rotational constants (GHz): 0.454, 0.257, 0.223